## Calculated reaction thermochemistry (gas phase, 298.15 K, from a machine-learned potential, ±3 kJ/mol)

reaction	type	reaction enthalpy (kJ/mol)
N#CC1CC([N+](=O)[O-])C(=O)O1 + chlorine, ClCl -> N#CC1OC(=O)C([N+](=O)[O-])C1Cl + hydrogen chloride, Cl	chlorination of a saturated carbon	-99
N#CC1CC([N+](=O)[O-])C(=O)O1 + 3 hydrogen, [H][H] -> N#CC1CC(N)C(=O)O1 + 2 water, O	reduction of the nitro group with hydrogen	-467
N#CC1CC([N+](=O)[O-])OC1=O + 3 hydrogen, [H][H] -> N#CC1CC(N)OC1=O + 2 water, O	reduction of the nitro group with hydrogen	-477
N#CC1CC([N+](=O)[O-])OC1=O + methane, C -> hydrogen cyanide, C#N + CC1CC([N+](=O)[O-])OC1=O	exchange of groups with methane	4
N#CC1CCC(=O)O1 + chlorine, ClCl -> N#CC1(Cl)CCC(=O)O1 + hydrogen chloride, Cl	chlorination of a saturated carbon	-112
N#CC1CCC(=O)O1 + chlorine, ClCl -> N#CC1CC(Cl)C(=O)O1 + hydrogen chloride, Cl	chlorination of a saturated carbon	-102
NC(=O)C1CC(Br)OC1=O + chlorine, ClCl -> NC(=O)C1C(=O)OC(Br)C1Cl + hydrogen chloride, Cl	chlorination of a saturated carbon	-109
NC(=O)C1CC(Br)OC1=O + ammonia, N -> NC(=O)C1CC(N)OC1=O + hydrogen bromide, Br	exchange of bromine for amino	-17
NC(=O)C1CC(C(=O)O)OC1=O -> NC(=O)C1CCOC1=O + carbon dioxide, O=C=O	loss of carbon dioxide	-33
NC(=O)C1CC(C(=O)O)OC1=O + methylamine, CN -> CNC(=O)C1CC(C(N)=O)C(=O)O1 + water, O	condensation of the acid with methylamine	-42
NC(=O)C1CC(C(N)=O)C(=O)O1 + methane, C -> CC1CC(C(N)=O)C(=O)O1 + formamide, NC=O	exchange of groups with methane	26
NC(=O)C1CC(C(N)=O)C(=O)O1 + methane, C -> CC1CC(C(N)=O)OC1=O + formamide, NC=O	exchange of groups with methane	36
NC(=O)C1CC(C2CC2)OC1=O + methane, C -> CC1CC(C2CC2)OC1=O + formamide, NC=O	exchange of groups with methane	41
NC(=O)C1CC(C2CC2)OC1=O + hydrogen, [H][H] -> CCCC1CC(C(N)=O)C(=O)O1	opening of the three-membered ring with hydrogen	-152
NC(=O)C1CC(C=O)C(=O)O1 + hydrogen peroxide, OO -> NC(=O)C1CC(C(=O)O)C(=O)O1 + water, O	oxidation of the C(=O)-H group with hydrogen peroxide	-365
NC(=O)C1CC(C=O)C(=O)O1 + methane, C -> CC1CC(C=O)C(=O)O1 + formamide, NC=O	exchange of groups with methane	27